**Computed conformers (isolated molecules, atoms numbered as in the SMILES, hydrogens last, ±0.004 eV)**

CCc1cnc([Si](C)(C)C[C@H](O)c2ccnnc2)nc1

conformer: shape | energy above the lowest (eV)
1: C1-C2-C3-C4 -67°; N5-C6-Si7-C8 -5°; C6-Si7-C10-C11 37°; Si7-C10-C11-O12 48°; C10-C11-O12-H36 -75°; hydrogen bond O12-H···N19 1.97 Å | 0.000
2: C1-C2-C3-C4 -81°; N5-C6-Si7-C8 63°; C6-Si7-C10-C11 -51°; Si7-C10-C11-O12 77°; C10-C11-O12-H36 -47°; hydrogen bond O12-H···N19 1.84 Å | 0.027
3: C1-C2-C3-C4 96°; N5-C6-Si7-C8 -116°; C6-Si7-C10-C11 -51°; Si7-C10-C11-O12 76°; C10-C11-O12-H36 -46°; hydrogen bond O12-H···N5 1.84 Å | 0.028
4: C1-C2-C3-C4 89°; N5-C6-Si7-C8 -53°; C6-Si7-C10-C11 -52°; Si7-C10-C11-O12 76°; C10-C11-O12-H36 -46°; hydrogen bond O12-H···N19 1.84 Å | 0.030
5: C1-C2-C3-C4 -78°; N5-C6-Si7-C8 -165°; C6-Si7-C10-C11 -65°; Si7-C10-C11-O12 -172°; C10-C11-O12-H36 180° | 0.083

C[Si](C)(C)CO[SiH2]c1ccco1

1: C1-Si2-C5-O6 -63°; Si2-C5-O6-Si7 180°; C5-O6-Si7-C8 54°; O6-Si7-C8-C9 -117° | 0.000
2: C1-Si2-C5-O6 61°; Si2-C5-O6-Si7 180°; C5-O6-Si7-C8 -60°; O6-Si7-C8-C9 -104° | 0.014
3: C1-Si2-C5-O6 64°; Si2-C5-O6-Si7 -165°; C5-O6-Si7-C8 66°; O6-Si7-C8-C9 104° | 0.015
4: C1-Si2-C5-O6 176°; Si2-C5-O6-Si7 108°; C5-O6-Si7-C8 44°; O6-Si7-C8-C9 -116° | 0.034
5: C1-Si2-C5-O6 53°; Si2-C5-O6-Si7 88°; C5-O6-Si7-C8 29°; O6-Si7-C8-C9 -117° | 0.042

OCCc1ccccc1[C@](Cl)(N[C@H]1CCON1)c1cn[nH]c1

1: H23-O1-C2-C3 -78°; O1-C2-C3-C4 -66°; C2-C3-C4-C5 -70°; C8-C9-C10-Cl11 -115°; C9-C10-N12-C13 155°; hydrogen bond N12-H···O1 1.96 Å | 0.000
2: H23-O1-C2-C3 25°; O1-C2-C3-C4 53°; C2-C3-C4-C5 33°; C8-C9-C10-Cl11 4°; C9-C10-N12-C13 50° | 0.040
3: H23-O1-C2-C3 64°; O1-C2-C3-C4 174°; C2-C3-C4-C5 79°; C8-C9-C10-Cl11 121°; C9-C10-N12-C13 -179° | 0.043
4: H23-O1-C2-C3 -93°; O1-C2-C3-C4 81°; C2-C3-C4-C5 72°; C8-C9-C10-Cl11 8°; C9-C10-N12-C13 55°; hydrogen bond N12-H···O1 2.08 Å | 0.164
5: H23-O1-C2-C3 -62°; O1-C2-C3-C4 -180°; C2-C3-C4-C5 -70°; C8-C9-C10-Cl11 124°; C9-C10-N12-C13 -176° | 0.223

OCCc1ccccc1[C@](Cl)(N[C@@H]1CCON1)c1cn[nH]c1

1: H23-O1-C2-C3 -69°; O1-C2-C3-C4 -67°; C2-C3-C4-C5 79°; C8-C9-C10-Cl11 -1°; C9-C10-N12-C13 173° | 0.000
2: H23-O1-C2-C3 -176°; O1-C2-C3-C4 69°; C2-C3-C4-C5 -78°; C8-C9-C10-Cl11 7°; C9-C10-N12-C13 57° | 0.026
3: H23-O1-C2-C3 173°; O1-C2-C3-C4 176°; C2-C3-C4-C5 -70°; C8-C9-C10-Cl11 124°; C9-C10-N12-C13 -163° | 0.035
4: H23-O1-C2-C3 -65°; O1-C2-C3-C4 58°; C2-C3-C4-C5 29°; C8-C9-C10-Cl11 9°; C9-C10-N12-C13 58° | 0.048
5: H23-O1-C2-C3 68°; O1-C2-C3-C4 -180°; C2-C3-C4-C5 -70°; C8-C9-C10-Cl11 117°; C9-C10-N12-C13 -74° | 0.146

NN[C@H]1CCOC[C@H]2CNCN[C@@H]2C1

1: H15-N1-N2-C3 86°; N1-N2-C3-C4 73°; C7 on C8 equatorial; C14 on C13 equatorial | 0.000
2: H15-N1-N2-C3 88°; N1-N2-C3-C4 176°; C7 on C8 equatorial; C14 on C13 equatorial | 0.060
3: H15-N1-N2-C3 -88°; N1-N2-C3-C4 -52°; C7 on C8 equatorial; C14 on C13 equatorial | 0.089
4: H15-N1-N2-C3 34°; N1-N2-C3-C4 177°; C7 on C8 equatorial; C14 on C13 equatorial; hydrogen bond N2-H···O6 2.22 Å | 0.104

NN[C@H]1CCOC[C@@H]2CNCN[C@H]2C1

1: H15-N1-N2-C3 -32°; N1-N2-C3-C4 56°; C7 on C8 equatorial; C14 on C13 equatorial | 0.000
2: H15-N1-N2-C3 29°; N1-N2-C3-C4 76°; C7 on C8 equatorial; C14 on C13 equatorial | 0.055
3: H15-N1-N2-C3 -156°; N1-N2-C3-C4 72°; C7 on C8 equatorial; C14 on C13 equatorial | 0.068
4: H15-N1-N2-C3 -29°; N1-N2-C3-C4 160°; C7 on C8 equatorial; C14 on C13 equatorial | 0.068
5: H15-N1-N2-C3 153°; N1-N2-C3-C4 -72°; C7 on C8 equatorial; C14 on C13 equatorial | 0.132